Reaction thermochemistry, computed (isolated molecules, 298.15 K, ±0.8 kcal/mol):

{"reaction": "COc1ccc2c(N)c(Cl)[nH]c2c1 + hydrogen chloride, Cl = COc1ccc2c(N)c[nH]c2c1 + chlorine, ClCl", "type": "reverse of the chlorination of the aromatic ring", "reaction_enthalpy_kcal_per_mol": 28.8, "delta_g_kcal_per_mol": 29.0}
{"reaction": "hydrogen cyanide, C#N + CC1CCCC1F = N#CC1CCCC1F + methane, C", "type": "reverse of the exchange of groups with methane", "reaction_enthalpy_kcal_per_mol": -8.6, "delta_g_kcal_per_mol": -8.2}
{"reaction": "CCC(=O)NC(F)(F)F + CCC1CCCCCC1 = CC(CC(=O)NC(F)(F)F)C1CCCCCC1 + methane, C", "type": "reverse of the exchange of groups with methane", "reaction_enthalpy_kcal_per_mol": -3.9, "delta_g_kcal_per_mol": -0.1}
{"reaction": "CS(=O)(=O)C(=O)CCC(O)(C#N)CC#N = CS(=O)(=O)C(=O)CCC(=O)CC#N + hydrogen cyanide, C#N", "type": "reverse of the addition of hydrogen cyanide to the carbonyl group", "reaction_enthalpy_kcal_per_mol": 11.8, "delta_g_kcal_per_mol": -0.6}
{"reaction": "Oc1ccsc1Cl + hydrogen chloride, Cl = Oc1ccsc1 + chlorine, ClCl", "type": "reverse of the chlorination of the aromatic ring", "reaction_enthalpy_kcal_per_mol": 26.6, "delta_g_kcal_per_mol": 26.1}
{"reaction": "FC(F)(F)c1nc(C2(Cl)CC2)cs1 + hydrogen chloride, Cl = FC(F)(F)c1nc(C2CC2)cs1 + chlorine, ClCl", "type": "reverse of the chlorination of a saturated carbon", "reaction_enthalpy_kcal_per_mol": 31.1, "delta_g_kcal_per_mol": 30.1}